## Enthalpies of isomers (calculated, isolated molecules, 298.15 K)

### C14H25FN2O2S2 (±1.3 kJ/mol)

isomer: enthalpy above the lowest of these (kJ/mol)
- C[C@H](CN(C)C)[C@H]1SC[C@H]([N+](=O)[O-])[C@H]2CCC[C@H](F)[C@H]2S1: 0
- C[C@H](CN(C)C)[C@H]1SC[C@@H]([N+](=O)[O-])[C@@H]2CCC[C@H](F)[C@H]2S1: 15
- C[C@H](CN(C)C)[C@H]1SC[C@H]([N+](=O)[O-])[C@@H]2CCC[C@H](F)[C@H]2S1: 17
- C[C@H](CN(C)C)[C@@H]1SC[C@H]([N+](=O)[O-])[C@H]2CCC[C@@H](F)[C@@H]2S1: 13

### C12H10N2 (±3 kJ/mol)

- C#Cc1ccc2nc(C3CC3)[nH]c2c1: 204
- N#Cc1ccc2c(C3CC3)c[nH]c2c1: 94
- C#CCc1cc(-c2ccccc2)n[nH]1: 214
- C#Cc1ccc2ccc(CN)nc2c1: 158
- C#Cc1cc(Cc2ccccc2)[nH]n1: 221
- C#Cc1nc2ccc(C3CC3)cc2[nH]1: 228
- CCc1ccc2ccc(C#N)nc2c1: 15
- C#Cc1ccc2ccc(CN)cc2n1: 171
- N#Cc1c[nH]c2cc(C3CC3)ccc12: 90
- CCc1ccc2ccc(C#N)cc2n1: 0
- C#Cc1cc(Cc2ccccc2)n[nH]1: 219
- C#Cc1cc(-c2ccc(C)cc2)[nH]n1: 206

### C10H15NO (±0.9 kJ/mol)

- C#CCC(=C)CO/C=C/N(C)C: 0
- C#CCC(=C)CO/C=C\N(C)C: 2

### C12H15N3O (±1.1 kJ/mol)

- O/C(=C\c1cnnnc1)[C@]12CCC[C@H]1CC2: 0
- O/C(=C/c1cnnnc1)[C@]12CCC[C@H]1CC2: 10
- O/C(=C\c1cnnnc1)[C@]12CCC[C@@H]1CC2: 108

### C12H12F3NO (±1.1 kJ/mol)

- C=CO[C@H](/C=C\c1ccc(N)cc1)C(F)(F)F: 2
- C=CO[C@H](/C=C/c1ccc(N)cc1)C(F)(F)F: 0

### C17H23ClN4O (±4 kJ/mol)

- Cl[C@@H]1CC[C@](CCCc2ccncn2)(CNc2ncco2)CC1: 0
- CN(C)C[C@](C)(CCl)c1ccccc1CNC(=O)c1cn[nH]c1: 65
- C[C@H](Cl)O[C@@H](Cc1ccc2ncnc(CN)c2c1)[C@@H]1CCNC1: 13
- N#C[C@H]1CC[C@H]2[C@H](C[C@@H](N)CCC[C@]2(Cl)/C=N/c2cnoc2)C1: 219

### C14H25N5OSSi (±1.3 kJ/mol)

- CCO[C@H]1CCS[C@@H]1C#CC[Si](C)(C)Cc1nnn(CN)n1: 2
- CCO[C@H]1CCS[C@H]1C#CC[Si](C)(C)Cc1nnn(CN)n1: 0

### C9H12FNS (±2 kJ/mol)

- NC[C@H](CS)c1ccc(F)cc1: 19
- CSC[C@H](F)c1ccc(N)cc1: 0
- CSC[C@H](N)c1ccc(F)cc1: 18